## Bond strengths (computed, isolated molecules, 298.15 K, some bonds left out, machine-learned potential, ±1.9 kJ/mol)

### OCC=CCC1CC1

bond: radicals formed | bond dissociation enthalpy (kJ/mol)
C-O: [OH] + [CH2]C=CCC1CC1 | 332.3
C-H: O[CH]C=CCC1CC1 + [H] | 335.9
C-H: OCC=C[CH]C1CC1 + [H] | 349.4
C-C: [CH2]C=CCO + [CH]1CC1 | 351.5
C-C: [CH2]O + [CH]=CCC1CC1 | 409.7
C-C: [CH]=CCO + [CH2]C1CC1 | 411.7
O-H: [O]CC=CCC1CC1 + [H] | 441.8
C-H: OCC=CC[C]1CC1 + [H] | 446.2
C-H: OCC=[C]CC1CC1 + [H] | 453.1
C-H: OCC=CCC1[CH]C1 + [H] | 455.4
C-H: OC[C]=CCC1CC1 + [H] | 459.5

### Cc1ccc([SiH3])o1

C-H: [CH2]c1ccc([SiH3])o1 + [H] | 363.7
Si-H: Cc1ccc([SiH2])o1 + [H] | 377.8
C-Si: Cc1cc[c]o1 + [SiH3] | 449.1
C-C: [CH3] + [SiH3]c1cc[c]o1 | 471.5
C-H: Cc1c[c]c([SiH3])o1 + [H] | 498.6
C-H: Cc1[c]cc([SiH3])o1 + [H] | 501.1

### CNCC(=O)O

C-N: C[NH] + [CH2]C(=O)O | 329.2
C-H: CN[CH]C(=O)O + [H] | 329.3
C-N: [CH3] + [NH]CC(=O)O | 342.4
C-C: [CH2]NC + O=[C]O | 355.0
C-H: [CH2]NCC(=O)O + [H] | 388.5
N-H: C[N]CC(=O)O + [H] | 396.0
C-O: CNC[C]=O + [OH] | 453.2

### N#CC[N+](=O)[O-]

C-N: [CH2]C#N + O=[N+][O-] | 184.2
C-H: N#C[CH][N+](=O)[O-] + [H] | 389.4
C-C: [C]#N + [CH2][N+](=O)[O-] | 462.3

### OB(O)c1cnsn1

C-H: OB(O)c1[c]nsn1 + [H] | 452.1
O-H: [O]B(O)c1cnsn1 + [H] | 475.8
C-B: O[B]O + [c]1cnsn1 | 485.0
B-O: [OH] + O[B]c1cnsn1 | 614.7

### NC(=O)C1COC(S)C1

C-S: NC(=O)C1C[CH]OC1 + [SH] | 297.7
C-C: N[C]=O + SC1C[CH]CO1 | 356.0
S-H: NC(=O)C1COC([S])C1 + [H] | 369.2
C-H: NC(=O)C1CO[C](S)C1 + [H] | 383.8
C-H: NC(=O)[C]1COC(S)C1 + [H] | 386.1
C-H: NC(=O)C1[CH]OC(S)C1 + [H] | 399.3
C-H: NC(=O)C1[CH]C(S)OC1 + [H] | 410.5
C-N: [NH2] + O=[C]C1COC(S)C1 | 415.4
N-H: [NH]C(=O)C1COC(S)C1 + [H] | 470.7

### C#CC=CCC(N)=O

C-C: C#CC=C[CH2] + N[C]=O | 290.9
C-H: C#CC=C[CH]C(N)=O + [H] | 335.1
C-N: C#CC=CC[C]=O + [NH2] | 416.9
C-C: [CH]=CC#C + [CH2]C(N)=O | 423.0
C-H: C#C[C]=CCC(N)=O + [H] | 431.2
C-H: C#CC=[C]CC(N)=O + [H] | 462.8
N-H: C#CC=CCC([NH])=O + [H] | 472.5
C-H: [C]#CC=CCC(N)=O + [H] | 539.6
C-C: [C]#C + [CH]=CCC(N)=O | 585.5

### CC(C)(Br)CBr

C-Br: C[C](C)CBr + [Br] | 275.8
C-Br: [CH2]C(C)(C)Br + [Br] | 288.5
C-C: [CH3] + C[C](Br)CBr | 361.0
C-C: C[C](C)Br + [CH2]Br | 369.0
C-H: CC(C)(Br)[CH]Br + [H] | 409.6
C-H: [CH2]C(C)(Br)CBr + [H] | 418.7